## Isomers (computed, gas phase, 298.15 K)

### C7H14N2O2 (±0.9 kJ/mol)

isomer	enthalpy above the lowest of these (kJ/mol)
CO/C(CCC(C)=O)=N/CN	0
CO/C(CCC(C)=O)=N\CN	11

### C13H10F3NO (±1.2 kJ/mol)

isomer	enthalpy above the lowest of these (kJ/mol)
N#CCCC(=O)/C=C/c1ccc(C(F)(F)F)cc1	0
N#CCCC(=O)/C=C\c1ccc(C(F)(F)F)cc1	14

### C5H8BN3O4S2 (±1 kJ/mol)

isomer	enthalpy above the lowest of these (kJ/mol)
CSc1nnc(/C=N\OB(O)OCO)s1	0
CSc1nnc(/C=N/OB(O)OCO)s1	13

### C14H26N2 (±1.1 kJ/mol)

isomer	enthalpy above the lowest of these (kJ/mol)
C1CC[C@H]2C[C@@H](NCC3CCC3)C[C@H]2NC1	0
C1CC[C@H]2C[C@@H](NCC3CCC3)C[C@@H]2NC1	5
C1CC[C@H]2C[C@H](NCC3CCC3)C[C@@H]2NC1	9
C1CC[C@H]2C[C@H](NCC3CCC3)C[C@H]2NC1	10

### C4H5BrN2O2 (±0.8 kJ/mol)

isomer	enthalpy above the lowest of these (kJ/mol)
NC(=O)/C=N/C(=O)CBr	0
NC(=O)/C=N\C(=O)CBr	9

### C13H17ClF2N2O2Si (±1.3 kJ/mol)

isomer	enthalpy above the lowest of these (kJ/mol)
C=CC(F)(F)c1cc(Cl)nn1[Si](C)(C)C/C=C/C(=O)OC	0
C=CC(F)(F)c1cc(Cl)nn1[Si](C)(C)C/C=C\C(=O)OC	4

### C14H13BrClN (±3 kJ/mol)

isomer	enthalpy above the lowest of these (kJ/mol)
Clc1ccc([C@H](Br)CCc2ccncc2)cc1	0
Clc1ccc(CC[C@H](Br)c2ccncc2)cc1	2

### C5H3BrF2O (±1.7 kJ/mol)

isomer	enthalpy above the lowest of these (kJ/mol)
FC(F)c1occc1Br	0
FC(F)c1ccc(Br)o1	2